Reaction energies (computed, gas phase, 298.15 K, ±2 kJ/mol):

reaction: reaction enthalpy (kJ/mol)
C#CC(C)(O)O + ClCl (chlorine) = C#CC(O)(O)CCl + Cl (hydrogen chloride): -113.2
C#CC(C)(O)O + [H][H] (hydrogen) = C=CC(C)(O)O: -187.6
C#CC(C)(O)O + C (methane) = C#CC(O)O + CC (ethane): 35.1
C#CC(C)(O)O = C#CC(=C)O + O (water): 54.9
C#CCC(C)(O)O = C#CC=C(C)O + O (water): 40.4
C#CCC(C)(O)O + C (methane) = C#C (acetylene) + CCC(C)(O)O: 31.1
C#CCC(C)(O)O = C#CCC(=C)O + O (water): 76.3
C#CCC(C)(O)O + ClCl (chlorine) = C#CC(Cl)C(C)(O)O + Cl (hydrogen chloride): -104.9
C#CCC(C)(O)O + [H][H] (hydrogen) = C=CCC(C)(O)O: -171.4
C#CCC(C)(O)O + C (methane) = C#CCC(O)O + CC (ethane): 35.0
C#CCC(C)(O)O + ClCl (chlorine) = C#CCC(O)(O)CCl + Cl (hydrogen chloride): -112.0
C=C(C)C(C)(O)O + Br (hydrogen bromide) = CC(O)(O)C(C)(C)Br: -83.2
C=C(C)C(C)(O)O + Cl (hydrogen chloride) = CC(CCl)C(C)(O)O: -60.9
C=C(C)C(C)(O)O + ClCl (chlorine) = C=C(CCl)C(C)(O)O + Cl (hydrogen chloride): -112.3
C=C(C)C(C)(O)O + C=CC=C (1,3-butadiene) = CC(O)(O)C1(C)CC=CCC1: -158.9
C=C(C)C(C)(O)O + C (methane) = C=CC(C)(O)O + CC (ethane): 24.1
C=C(C)C(C)(O)O + O (water) = CC(CO)C(C)(O)O: -41.2
C=C(C)C(C)(O)O + ClCl (chlorine) = C=C(C)C(O)(O)CCl + Cl (hydrogen chloride): -116.8
C=C(C)C(C)(O)O + [H][H] (hydrogen) = CC(C)C(C)(O)O: -123.3